A relaxed molecule: computed positions (Å); atoms in the order of the SMILES, hydrogens last

Positions:
C1 2.386 -0.667 -2.626
C2 1.141 0.101 -2.293
O3 0.425 0.620 -3.116
N4 0.916 0.228 -0.899
C5 -0.265 -0.014 -0.494
C6 -0.702 0.148 0.932
C7 -1.248 -1.199 1.414
C8 0.444 0.609 1.819
C9 -1.832 1.184 0.938
H10 3.247 -0.143 -2.214
H11 2.485 -0.764 -3.701
H12 2.353 -1.650 -2.155
H13 -1.037 -0.346 -1.197
H14 -1.636 -1.098 2.428
H15 -2.059 -1.549 0.774
H16 -0.465 -1.957 1.423
H17 1.252 -0.121 1.823
H18 0.853 1.554 1.467
H19 0.086 0.740 2.841
H20 -2.647 0.883 0.280
H21 -2.231 1.286 1.947
H22 -1.468 2.157 0.610

Bonds of each atom but hydrogen, with their lengths:
C1: C2 1.500, H10 1.089, H11 1.084, H12 1.091
C2: C1 1.500, O3 1.208, N4 1.418
O3: C2 1.208
N4: C2 1.418, C5 1.272
C5: N4 1.272, C6 1.500, H13 1.096
C6: C5 1.500, C7 1.531, C8 1.521, C9 1.533
C7: C6 1.531, H14 1.090, H15 1.091, H16 1.090
C8: C6 1.521, H17 1.089, H18 1.088, H19 1.091
C9: C6 1.533, H20 1.090, H21 1.090, H22 1.089

Double bonds: C2=O3, N4=C5

SMILES: CC(=O)/N=C/C(C)(C)C